# Electron affinities of radicals, calculated (isolated molecules, 298.15 K, machine-learned potential, ±0.6 kcal/mol)

| radical | anion | electron affinity (kcal/mol) |
| --- | --- | --- |
| CN(Cc1cccs1)C(=O)[CH]C1CO1 | CN(Cc1cccs1)C(=O)[CH-]C1CO1 | 47.2 |